Isomers of C10H18N2O3, computed (isolated molecules, 298.15 K, machine-learned potential, ±0.2 kcal/mol)

isomer: ΔH relative to the lowest isomer listed (kcal/mol)
COC(=O)[C@]12CCN(C)[C@H]1[C@@H](O)CCN2: 0.0
COC(=O)[C@]12CCN(C)[C@H]1[C@H](O)CCN2: 0.4
COC(=O)[C@]12CCN(C)[C@@H]1[C@H](O)CCN2: 3.6
COC(=O)[C@]12CCN(C)[C@@H]1[C@@H](O)CCN2: 5.7